## Enthalpies of isomers of C4H10N2O (computed, isolated molecules, 298.15 K, ±0.7 kJ/mol)

{"isomer": "N/C=C\\OCCN", "enthalpy_above_the_lowest_of_these_kj_per_mol": 0.0}
{"isomer": "N/C=C/OCCN", "enthalpy_above_the_lowest_of_these_kj_per_mol": 13.3}